Proton affinities, computed (isolated molecules, 298.15 K, machine-learned potential, ±2 kJ/mol):

**COc1ccc(CC(=O)C(O)CC#N)cc1**

| ion formed | atom | proton affinity (kJ/mol) |
| --- | --- | --- |
| COc1ccc(CC(=[OH+])C(O)CC#N)cc1 | O | 832 |
| C[OH+]c1ccc(CC(=O)C(O)CC#N)cc1 | O | 813 |
| COc1ccc(CC(=O)C(O)CC#[NH+])cc1 | N | 812 |

**CP(C)CC(=O)C(O)CCl**

| ion formed | atom | proton affinity (kJ/mol) |
| --- | --- | --- |
| C[PH+](C)CC(=O)C(O)CCl | P | 951 |
| CP(C)CC(=[OH+])C(O)CCl | O | 852 |

**CS(=O)(=O)CC(=O)CO**

| ion formed | atom | proton affinity (kJ/mol) |
| --- | --- | --- |
| CS(=O)(=[OH+])CC(=O)CO | O | 817 |
| CS(=O)(=O)CC(=[OH+])CO | O | 811 |

**CS(=O)C(O)C(=O)Cc1ccc(C(F)(F)F)cc1**

| ion formed | atom | proton affinity (kJ/mol) |
| --- | --- | --- |
| CS(=[OH+])C(O)C(=O)Cc1ccc(C(F)(F)F)cc1 | O | 861 |